Calculated positions (Å), a relaxed molecule. Atoms in the order of the SMILES, hydrogens last

# C=CCC(=S)COC

atom x y z
C1 -2.301 0.209 -1.372
C2 -2.077 0.333 -0.065
C3 -1.026 -0.441 0.684
C4 0.075 0.497 1.109
S5 0.194 1.104 2.606
C6 1.022 0.931 0.008
O7 1.409 -0.127 -0.839
C8 2.283 -1.024 -0.182
H9 -3.064 0.792 -1.866
H10 -1.725 -0.481 -1.975
H11 -2.654 1.039 0.521
H12 -0.613 -1.208 0.030
H13 -1.455 -0.903 1.571
H14 0.495 1.649 -0.623
H15 1.890 1.422 0.455
H16 2.577 -1.774 -0.910
H17 3.173 -0.503 0.183
H18 1.796 -1.515 0.666

Bonds of each atom but hydrogen, with their lengths:
C1: C2 1.332, H9 1.080, H10 1.082
C2: C1 1.332, C3 1.505, H11 1.084
C3: C2 1.505, C4 1.508, H12 1.089, H13 1.088
C4: C3 1.508, S5 1.620, C6 1.516
S5: C4 1.620
C6: C4 1.516, O7 1.409, H14 1.092, H15 1.093
O7: C6 1.409, C8 1.414
C8: O7 1.414, H16 1.086, H17 1.094, H18 1.094